Calculated reaction enthalpies from bond strengths (gas phase, 298.15 K, bond dissociation enthalpies in kJ/mol, ±1.8 kJ/mol):

NC(=S)NCCl + water (O) → hydroxylamine (NO) + S=CNCCl: ΔH 241 kJ/mol
  broken: N-C in NC(=S)NCCl 396, O-H in water (O) 496
  formed: N-O in hydroxylamine (NO) 266, C-H in S=CNCCl 385

NC(=S)NCF + methane (C) → CNCF + NC=S: ΔH 77 kJ/mol
  broken: N-C in NC(=S)NCF 380, C-H in methane (C) 438
  formed: N-C in CNCF 355, C-H in NC=S 386